**Heats of reaction (computed, gas phase, 298.15 K, ±0.9 kcal/mol)**

reaction	heat of reaction (kcal/mol)
NCc1ccc(NO)o1 + O[N+](=O)[O-] (nitric acid) = NCc1cc([N+](=O)[O-])c(NO)o1 + O (water)	-30.2
NCc1ccc(NO)o1 + ClCl (chlorine) = NC(Cl)c1ccc(NO)o1 + Cl (hydrogen chloride)	-31.8
NCc1ccc(NO)o1 + O[N+](=O)[O-] (nitric acid) = NCc1oc(NO)cc1[N+](=O)[O-] + O (water)	-27.8
NCc1ccc(NO)o1 + C (methane) = CN (methylamine) + Cc1ccc(NO)o1	3.8
NCc1ccc(Sc2cncc(S)c2)cc1Br + ClCl (chlorine) = NC(Cl)c1ccc(Sc2cncc(S)c2)cc1Br + Cl (hydrogen chloride)	-31.7
NCc1ccc(Sc2cncc(S)c2)cc1Br + O[N+](=O)[O-] (nitric acid) = NCc1ccc(Sc2cc(S)cnc2[N+](=O)[O-])cc1Br + O (water)	-25.6
NCc1ccc(Sc2cncc(S)c2)cc1Br + C (methane) = CN (methylamine) + Cc1ccc(Sc2cncc(S)c2)cc1Br	3.9
NCc1ccc(Sc2cncc(S)c2)cc1Br + OO (hydrogen peroxide) = NCc1ccc(S(=O)c2cncc(S)c2)cc1Br + O (water)	-47.4
NCc1cccc(C(=O)Nc2nc3ccccc3o2)c1 + C (methane) = CN (methylamine) + Cc1cccc(C(=O)Nc2nc3ccccc3o2)c1	4.5
NCc1cccc(C(=O)Nc2nc3ccccc3o2)c1 + C (methane) = Cc1cccc(CN)c1 + O=CNc1nc2ccccc2o1	6.3
NCc1cccc(C(=O)Nc2nc3ccccc3o2)c1 + ClCl (chlorine) = NCc1cccc(C(=O)Nc2nc3ccc(Cl)cc3o2)c1 + Cl (hydrogen chloride)	-28.6
NCc1cccc(C(=O)Nc2nc3ccccc3o2)c1 + ClCl (chlorine) = NC(Cl)c1cccc(C(=O)Nc2nc3ccccc3o2)c1 + Cl (hydrogen chloride)	-32.9
NCc1cccc(C(F)F)c1C=O + ClCl (chlorine) = NCc1cccc(C(F)(F)Cl)c1C=O + Cl (hydrogen chloride)	-28.4
NCc1cccc(C(F)F)c1C=O + CO (methanol) = COC(O)c1c(CN)cccc1C(F)F	-13.6
NCc1cccc(C(F)F)c1C=O + O[N+](=O)[O-] (nitric acid) = NCc1ccc([N+](=O)[O-])c(C(F)F)c1C=O + O (water)	-22.6
NCc1cccc(C(F)F)c1C=O + O (water) = NCc1cccc(C(F)F)c1C(O)O	-5.4
NCc1cccc(Cl)c1C(F)(F)F + ClCl (chlorine) = NC(Cl)c1cccc(Cl)c1C(F)(F)F + Cl (hydrogen chloride)	-31.0
NCc1cccc(Cl)c1C(F)(F)F + O[N+](=O)[O-] (nitric acid) = NCc1c([N+](=O)[O-])ccc(Cl)c1C(F)(F)F + O (water)	-24.6
NCc1cccc(Cl)c1C(F)(F)F + C (methane) = Cc1c(Cl)cccc1CN + FC(F)F (fluoroform)	-2.0
NCc1cccc(Cl)c1C(F)(F)F + O[N+](=O)[O-] (nitric acid) = NCc1cc([N+](=O)[O-])cc(Cl)c1C(F)(F)F + O (water)	-27.0